Reaction enthalpies from bond strengths (computed, isolated molecules, 298.15 K, bond dissociation enthalpies in kJ/mol, machine-learned potential, ±2 kJ/mol)

CC(C)c1nc(C(C)(C)C)c[nH]1 + [H][H] -> CCc1nc(C(C)(C)C)c[nH]1 + C: ΔH -46 kJ/mol
  broken: C-C in CC(C)c1nc(C(C)(C)C)c[nH]1 319, H-H in [H][H] 435
  formed: C-H in CCc1nc(C(C)(C)C)c[nH]1 362, C-H in C 438

C=C(C=O)C1CO1 + ClCl -> ClC1CO1 + C=C(Cl)C=O: ΔH -69 kJ/mol
  broken: C-C in C=C(C=O)C1CO1 460, Cl-Cl in ClCl 242
  formed: C-Cl in ClC1CO1 373, C-Cl in C=C(Cl)C=O 398

Cc1cccc(C(=O)O)c1Cc1ccccc1 + N -> NO + Cc1cccc(C=O)c1Cc1ccccc1: ΔH 257 kJ/mol
  broken: O-C in Cc1cccc(C(=O)O)c1Cc1ccccc1 446, N-H in N 449
  formed: O-N in NO 266, C-H in Cc1cccc(C=O)c1Cc1ccccc1 372

CC(C)C(O)C(O)CC1CC1 + ClCl -> CC(C)C(O)C(O)CC1CC1Cl + Cl: ΔH -115 kJ/mol
  broken: C-H in CC(C)C(O)C(O)CC1CC1 455, Cl-Cl in ClCl 242
  formed: C-Cl in CC(C)C(O)C(O)CC1CC1Cl 381, H-Cl in Cl 431

C=CCC(c1ccccc1)S(C)=O + CCl -> C=CCC(C)S(C)=O + Clc1ccccc1: ΔH 4 kJ/mol
  broken: C-C in C=CCC(c1ccccc1)S(C)=O 429, C-Cl in CCl 350
  formed: C-C in C=CCC(C)S(C)=O 370, C-Cl in Clc1ccccc1 405